## Calculated proton affinities of CC(C)CC(C)C(N)=O (isolated molecules, 298.15 K, ±0.5 kcal/mol)

{"ion_formed": "CC(C)CC(C)C(N)=[OH+]", "atom": "O", "proton_affinity_kcal_per_mol": 213.4}